## Calculated conformers (gas phase, atoms numbered as in the SMILES, hydrogens last, from a machine-learned potential, ±0.4 kJ/mol)

### C=C(CO/C=C\c1ccc(C)cc1)[Si](C)(C)C

conformer	shape	energy above the lowest (kJ/mol)
1	C1-C2-C3-O4 132°; C2-C3-O4-C5 -73°; C3-O4-C5-C6 169°; C5-C6-C7-C8 -173°; C1-C2-Si14-C15 139°	0.00
2	C1-C2-C3-O4 -132°; C2-C3-O4-C5 74°; C3-O4-C5-C6 -167°; C5-C6-C7-C8 171°; C1-C2-Si14-C15 99°	0.02
3	C1-C2-C3-O4 131°; C2-C3-O4-C5 165°; C3-O4-C5-C6 170°; C5-C6-C7-C8 -7°; C1-C2-Si14-C15 139°	4.64
4	C1-C2-C3-O4 -130°; C2-C3-O4-C5 -161°; C3-O4-C5-C6 -175°; C5-C6-C7-C8 12°; C1-C2-Si14-C15 98°	4.72

### NC(=O)C[C@@H](F)S

conformer	shape	energy above the lowest (kJ/mol)
1	H8-N1-C2-O3 166°; N1-C2-C4-C5 63°; C2-C4-C5-F6 -68°; C4-C5-S7-H13 -36°	0.00
2	H8-N1-C2-O3 -167°; N1-C2-C4-C5 -129°; C2-C4-C5-F6 64°; C4-C5-S7-H13 169°	1.13
3	H8-N1-C2-O3 171°; N1-C2-C4-C5 133°; C2-C4-C5-F6 163°; C4-C5-S7-H13 161°	1.98
4	H8-N1-C2-O3 -163°; N1-C2-C4-C5 -76°; C2-C4-C5-F6 65°; C4-C5-S7-H13 169°	2.29
5	H8-N1-C2-O3 -11°; N1-C2-C4-C5 -78°; C2-C4-C5-F6 64°; C4-C5-S7-H13 -45°	2.54

### O=C[C@@H]1N[C@@H]1CF

conformer	shape	energy above the lowest (kJ/mol)
1	O1-C2-C3-N4 9°; N4-C5-C6-F7 -157°	0.00
2	O1-C2-C3-N4 12°; N4-C5-C6-F7 79°	3.09
3	O1-C2-C3-N4 -162°; N4-C5-C6-F7 91°	5.74
4	O1-C2-C3-N4 -155°; N4-C5-C6-F7 -153°	6.56
5	O1-C2-C3-N4 -154°; N4-C5-C6-F7 -30°	10.62

### O=C[C@@H]1N[C@H]1CF

conformer	shape	energy above the lowest (kJ/mol)
1	O1-C2-C3-N4 14°; N4-C5-C6-F7 152°	0.00
2	O1-C2-C3-N4 15°; N4-C5-C6-F7 -89°	3.13
3	O1-C2-C3-N4 -153°; N4-C5-C6-F7 157°	13.75

### CN(C)C1(Cl)CCC1

conformer	shape	energy above the lowest (kJ/mol)
1	C1-N2-C4-Cl5 -65°	0.00
2	C1-N2-C4-Cl5 -64°	5.54